# Computed bonds broken and formed (gas phase, 298.15 K, bond dissociation enthalpies in kJ/mol, ±2 kJ/mol)

OC(F)CCF + OO (hydrogen peroxide) → OCCF + OC(O)F; broken C-C in OC(F)CCF 391.1, O-O in OO (hydrogen peroxide) 209.5; formed C-O in OCCF 399.7, C-O in OC(O)F 443.4; ΔH 600.6 - 843.1 = -242.5 kJ/mol

OC(O)CC(F)(F)F + N (ammonia) → NC(F)(F)F + CC(O)O; broken C-C in OC(O)CC(F)(F)F 418.9, N-H in N (ammonia) 448.6; formed C-N in NC(F)(F)F 436.3, C-H in CC(O)O 432.1; ΔH 867.5 - 868.4 = -0.9 kJ/mol

OC(O)CCF + C (methane) → COC(O)CCF + [H][H] (hydrogen); broken O-H in OC(O)CCF 445.2, C-H in C (methane) 438.0; formed O-C in COC(O)CCF 352.5, H-H in [H][H] (hydrogen) 435.4; ΔH 883.2 - 787.9 = 95.3 kJ/mol

OC(O)COc1ccccc1 + CCl (chloromethane) → C (methane) + OC(O)C(Cl)Oc1ccccc1; broken H-C in OC(O)COc1ccccc1 407.9, C-Cl in CCl (chloromethane) 349.7; formed H-C in C (methane) 438.0, C-Cl in OC(O)C(Cl)Oc1ccccc1 347.8; ΔH 757.6 - 785.8 = -28.2 kJ/mol